## Conformers, computed (gas phase, atoms numbered as in the SMILES, hydrogens last, from a machine-learned potential, ±0.1 kcal/mol)

### CO[C@]1(COc2ccccc2C)C[C@H](C(=O)C2CC2)NN1

conformer	shape	ΔE (kcal/mol)
1	C1-O2-C3-C4 -87°; O2-C3-C4-O5 170°; C3-C4-O5-C6 97°; C4-O5-C6-C7 -117°; C13-C14-C15-O16 -122°; hydrogen bond N20-H···O16 2.13 Å	0.00
2	C1-O2-C3-C4 -72°; O2-C3-C4-O5 -168°; C3-C4-O5-C6 -107°; C4-O5-C6-C7 117°; C13-C14-C15-O16 -119°; hydrogen bond N20-H···O16 2.11 Å	0.25
3	C1-O2-C3-C4 50°; O2-C3-C4-O5 54°; C3-C4-O5-C6 -179°; C4-O5-C6-C7 -3°; C13-C14-C15-O16 -103°	1.73
4	C1-O2-C3-C4 55°; O2-C3-C4-O5 -81°; C3-C4-O5-C6 -176°; C4-O5-C6-C7 -1°; C13-C14-C15-O16 -117°	1.89
5	C1-O2-C3-C4 -66°; O2-C3-C4-O5 -168°; C3-C4-O5-C6 -175°; C4-O5-C6-C7 -7°; C13-C14-C15-O16 -107°	3.13

### CO[C@]1(COc2ccccc2C)C[C@@H](C(=O)C2CC2)NN1

conformer	shape	ΔE (kcal/mol)
1	C1-O2-C3-C4 -65°; O2-C3-C4-O5 -179°; C3-C4-O5-C6 179°; C4-O5-C6-C7 0°; C13-C14-C15-O16 -109°	0.00
2	C1-O2-C3-C4 51°; O2-C3-C4-O5 54°; C3-C4-O5-C6 -177°; C4-O5-C6-C7 -4°; C13-C14-C15-O16 -25°	3.10
3	C1-O2-C3-C4 52°; O2-C3-C4-O5 -80°; C3-C4-O5-C6 -178°; C4-O5-C6-C7 -2°; C13-C14-C15-O16 -11°	3.84
4	C1-O2-C3-C4 -62°; O2-C3-C4-O5 -172°; C3-C4-O5-C6 -131°; C4-O5-C6-C7 119°; C13-C14-C15-O16 -95°	4.42
5	C1-O2-C3-C4 -56°; O2-C3-C4-O5 -170°; C3-C4-O5-C6 -180°; C4-O5-C6-C7 -4°; C13-C14-C15-O16 -35°	4.67

### CO[C@]1(CP(C)C)SCCC[C@H]1/N=C/c1nnn[nH]1

conformer	shape	ΔE (kcal/mol)
1	C1-O2-C3-C4 67°; O2-C3-C4-P5 60°; C3-C4-P5-C6 172°; C11-C12-N13-C14 -109°; N13-C14-C15-N16 -179°; O2 on C3 axial; C4 on C3 equatorial; N13 on C12 axial	0.00
2	C1-O2-C3-C4 49°; O2-C3-C4-P5 57°; C3-C4-P5-C6 105°; C11-C12-N13-C14 -122°; N13-C14-C15-N16 -161°; O2 on C3 equatorial; C4 on C3 axial; N13 on C12 equatorial	1.41
3	C1-O2-C3-C4 63°; O2-C3-C4-P5 -164°; C3-C4-P5-C6 93°; C11-C12-N13-C14 -16°; N13-C14-C15-N16 169°; O2 on C3 axial; C4 on C3 equatorial; N13 on C12 axial	1.77
4	C1-O2-C3-C4 88°; O2-C3-C4-P5 -59°; C3-C4-P5-C6 93°; C11-C12-N13-C14 -109°; N13-C14-C15-N16 -179°; O2 on C3 axial; C4 on C3 equatorial; N13 on C12 axial	4.59

### CO[C@]1(CP(C)C)SCCC[C@H]1/N=C\c1nnn[nH]1

conformer	shape	ΔE (kcal/mol)
1	C1-O2-C3-C4 67°; O2-C3-C4-P5 59°; C3-C4-P5-C6 168°; C11-C12-N13-C14 -91°; N13-C14-C15-N16 -171°; O2 on C3 axial; C4 on C3 equatorial; N13 on C12 axial	0.00
2	C1-O2-C3-C4 52°; O2-C3-C4-P5 49°; C3-C4-P5-C6 108°; C11-C12-N13-C14 -130°; N13-C14-C15-N16 144°; hydrogen bond N19-H···O2 1.88 Å	2.82
3	C1-O2-C3-C4 59°; O2-C3-C4-P5 -83°; C3-C4-P5-C6 -94°; C11-C12-N13-C14 -85°; N13-C14-C15-N16 -170°; O2 on C3 axial; C4 on C3 equatorial; N13 on C12 axial	3.53
4	C1-O2-C3-C4 65°; O2-C3-C4-P5 64°; C3-C4-P5-C6 -180°; C11-C12-N13-C14 -98°; N13-C14-C15-N16 33°	4.98

### CO[C@]1(CP(C)C)SCCC[C@@H]1/N=C/c1nnn[nH]1

conformer	shape	ΔE (kcal/mol)
1	C1-O2-C3-C4 54°; O2-C3-C4-P5 169°; C3-C4-P5-C6 96°; C11-C12-N13-C14 112°; N13-C14-C15-N16 -178°; O2 on C3 axial; C4 on C3 equatorial; N13 on C12 equatorial	0.00
2	C1-O2-C3-C4 53°; O2-C3-C4-P5 169°; C3-C4-P5-C6 101°; C11-C12-N13-C14 -41°; N13-C14-C15-N16 177°; O2 on C3 axial; C4 on C3 equatorial; N13 on C12 equatorial	1.70
3	C1-O2-C3-C4 65°; O2-C3-C4-P5 59°; C3-C4-P5-C6 -158°; C11-C12-N13-C14 -3°; N13-C14-C15-N16 180°; O2 on C3 axial; C4 on C3 equatorial; N13 on C12 equatorial	1.74
4	C1-O2-C3-C4 71°; O2-C3-C4-P5 47°; C3-C4-P5-C6 176°; C11-C12-N13-C14 92°; N13-C14-C15-N16 162°; O2 on C3 axial; C4 on C3 equatorial; N13 on C12 equatorial	2.48
5	C1-O2-C3-C4 53°; O2-C3-C4-P5 171°; C3-C4-P5-C6 -103°; C11-C12-N13-C14 -46°; N13-C14-C15-N16 -180°; O2 on C3 axial; C4 on C3 equatorial; N13 on C12 equatorial	2.55

### CO[C@]1(CP(C)C)SCCC[C@@H]1/N=C\c1nnn[nH]1

conformer	shape	ΔE (kcal/mol)
1	C1-O2-C3-C4 55°; O2-C3-C4-P5 171°; C3-C4-P5-C6 102°; C11-C12-N13-C14 97°; N13-C14-C15-N16 -131°	0.00
2	C1-O2-C3-C4 51°; O2-C3-C4-P5 45°; C3-C4-P5-C6 -143°; C11-C12-N13-C14 -36°; N13-C14-C15-N16 145°; O2 on C3 axial; C4 on C3 equatorial; N13 on C12 equatorial; hydrogen bond N19-H···O2 1.81 Å	1.06
3	C1-O2-C3-C4 62°; O2-C3-C4-P5 66°; C3-C4-P5-C6 -64°; C11-C12-N13-C14 87°; N13-C14-C15-N16 -15°; O2 on C3 axial; C4 on C3 equatorial; N13 on C12 equatorial	1.91
4	C1-O2-C3-C4 56°; O2-C3-C4-P5 -83°; C3-C4-P5-C6 -92°; C11-C12-N13-C14 88°; N13-C14-C15-N16 -12°; O2 on C3 axial; C4 on C3 equatorial; N13 on C12 equatorial	2.52